Tautomers (computed, gas phase, 298.15 K, machine-learned potential, ±0.4 kcal/mol):

tautomer A	tautomer B	ΔH (A to B) (kcal/mol)	ΔG (A to B) (kcal/mol)
CC(=O)Nc1cnns1	C=C(O)Nc1cnns1	25.3	25.3
CC(=O)Nc1cnns1	C=C(O)N=c1cn[nH]s1	33.3	34.0
CC(=O)Nc1cnns1	CC(=O)N=c1cn[nH]s1	6.0	6.7
CC(=O)Nc1cnns1	CC(O)=Nc1cnns1	11.1	11.1